Enthalpies of isomers, calculated (isolated molecules, 298.15 K, machine-learned potential, ±0.2 kcal/mol):

**C7H15N**

isomer,enthalpy above the lowest of these (kcal/mol)
C[C@@H]1CCC[C@@H]1CN,1.1
C[C@@H]1CCC[C@H]1CN,0.0

**C12H20BrN5O2**

isomer,enthalpy above the lowest of these (kcal/mol)
C=C[C@@]12NC[C@@H]3[C@H](C)CN[C@@]3(Br)[C@H](NN)[C@@]1(/C=N/O)O2,21.8
C=C[C@@]12NC[C@@H]3[C@H](C)CN[C@]3(Br)[C@@H](NN)[C@]1(/C=N\O)O2,0.0

**C14H15NO**

isomer,enthalpy above the lowest of these (kcal/mol)
C=C[C@@H](CC#N)O/C=C/Cc1ccccc1,0.6
C=C[C@@H](CC#N)O/C=C\Cc1ccccc1,0.0

**C3H6ClO4P**

isomer,enthalpy above the lowest of these (kcal/mol)
O=P(O)(O)O/C=C/CCl,1.1
O=P(O)(O)O/C=C\CCl,0.0